# Electron affinities of radicals (calculated, isolated molecules, 298.15 K, from a machine-learned potential, ±1.8 kJ/mol)

radical           anion              electron affinity (kJ/mol)
[CH2]C(=O)OCC=CC  [CH2-]C(=O)OCC=CC  169.9
CC=CC[S]          CC=CC[S-]          199.0